Conformers, computed (gas phase, atoms numbered as in the SMILES, hydrogens last, machine-learned potential, ±0.1 kcal/mol)

**C=C[C@@H](CC)OC(=O)CCc1ccccc1**

| conformer | shape | energy above the lowest (kcal/mol) |
| --- | --- | --- |
| 1 | C1-C2-C3-C4 119°; C2-C3-C4-C5 -179°; C2-C3-O6-C7 83°; C3-O6-C7-O8 5°; O6-C7-C9-C10 117° | 0.00 |
| 2 | C1-C2-C3-C4 118°; C2-C3-C4-C5 -67°; C2-C3-O6-C7 151°; C3-O6-C7-O8 1°; O6-C7-C9-C10 124° | 0.64 |
| 3 | C1-C2-C3-C4 118°; C2-C3-C4-C5 -67°; C2-C3-O6-C7 153°; C3-O6-C7-O8 4°; O6-C7-C9-C10 54° | 0.70 |
| 4 | C1-C2-C3-C4 -122°; C2-C3-C4-C5 65°; C2-C3-O6-C7 159°; C3-O6-C7-O8 0°; O6-C7-C9-C10 -15° | 1.15 |
| 5 | C1-C2-C3-C4 125°; C2-C3-C4-C5 59°; C2-C3-O6-C7 84°; C3-O6-C7-O8 4°; O6-C7-C9-C10 -152° | 1.23 |

**Nc1cccc(NC(=O)CBr)c1**

| conformer | shape | energy above the lowest (kcal/mol) |
| --- | --- | --- |
| 1 | H13-N1-C2-C3 158°; C5-C6-N7-C8 -178°; C6-N7-C8-O9 0°; N7-C8-C10-Br11 -1° | 0.00 |
| 2 | H13-N1-C2-C3 27°; C5-C6-N7-C8 0°; C6-N7-C8-O9 0°; N7-C8-C10-Br11 -1° | 0.78 |
| 3 | H13-N1-C2-C3 159°; C5-C6-N7-C8 130°; C6-N7-C8-O9 -174°; N7-C8-C10-Br11 100° | 4.54 |
| 4 | H13-N1-C2-C3 -25°; C5-C6-N7-C8 -51°; C6-N7-C8-O9 -176°; N7-C8-C10-Br11 101° | 5.00 |

**C=C(C)/C(CF)=N/C**

| conformer | shape | energy above the lowest (kcal/mol) |
| --- | --- | --- |
| 1 | C1-C2-C4-C5 -6°; C2-C4-C5-F6 75° | 0.00 |
| 2 | C1-C2-C4-C5 -136°; C2-C4-C5-F6 32° | 2.81 |
| 3 | C1-C2-C4-C5 150°; C2-C4-C5-F6 -121° | 3.40 |

**CC(C)[C@@H]1CC[C@H](S(N)(=O)=O)NC1**

| conformer | shape | energy above the lowest (kcal/mol) |
| --- | --- | --- |
| 1 | C1-C2-C4-C5 180°; C6-C7-S8-N9 69°; C7-S8-N9-H27 113°; C2 on C4 equatorial; S8 on C7 axial | 0.00 |
| 2 | C1-C2-C4-C5 171°; C6-C7-S8-N9 -179°; C7-S8-N9-H27 -106° | 4.06 |
| 3 | C1-C2-C4-C5 56°; C6-C7-S8-N9 -179°; C7-S8-N9-H27 -107° | 4.34 |
| 4 | C1-C2-C4-C5 -73°; C6-C7-S8-N9 68°; C7-S8-N9-H27 -120° | 4.37 |
| 5 | C1-C2-C4-C5 -73°; C6-C7-S8-N9 -57°; C7-S8-N9-H27 114° | 4.66 |

**CC(=O)N[C@@H]1CC[C@@H](/N=C/c2cccc(C(=O)C(C)=O)c2)CN1**

| conformer | shape | energy above the lowest (kcal/mol) |
| --- | --- | --- |
| 1 | C1-C2-N4-C5 -179°; C2-N4-C5-C6 -176°; C7-C8-N9-C10 -126°; N9-C10-C11-C12 5°; C14-C15-C16-O17 -8°; N4 on C5 axial; N9 on C8 axial | 0.00 |
| 2 | C1-C2-N4-C5 -171°; C2-N4-C5-C6 -73°; C7-C8-N9-C10 -119°; N9-C10-C11-C12 -1°; C14-C15-C16-O17 -173°; N4 on C5 equatorial; N9 on C8 equatorial | 0.29 |
| 3 | C1-C2-N4-C5 13°; C2-N4-C5-C6 -165°; C7-C8-N9-C10 -122°; N9-C10-C11-C12 0°; C14-C15-C16-O17 -170°; N4 on C5 equatorial; N9 on C8 equatorial | 1.04 |
| 4 | C1-C2-N4-C5 174°; C2-N4-C5-C6 -85°; C7-C8-N9-C10 58°; N9-C10-C11-C12 2°; C14-C15-C16-O17 8°; N4 on C5 equatorial; N9 on C8 equatorial | 1.83 |
| 5 | C1-C2-N4-C5 10°; C2-N4-C5-C6 -168°; C7-C8-N9-C10 -119°; N9-C10-C11-C12 -2°; C14-C15-C16-O17 -171°; N4 on C5 axial; N9 on C8 axial | 1.88 |

**CC(=O)N[C@@H]1CC[C@H](/N=C\c2cccc(C(=O)C(C)=O)c2)CN1**

| conformer | shape | energy above the lowest (kcal/mol) |
| --- | --- | --- |
| 1 | C1-C2-N4-C5 -172°; C2-N4-C5-C6 -73°; C7-C8-N9-C10 105°; N9-C10-C11-C12 145°; C14-C15-C16-O17 172°; N4 on C5 equatorial; N9 on C8 axial | 0.00 |
| 2 | C1-C2-N4-C5 12°; C2-N4-C5-C6 -166°; C7-C8-N9-C10 132°; N9-C10-C11-C12 -140°; C14-C15-C16-O17 -11°; N4 on C5 equatorial; N9 on C8 axial | 0.49 |
| 3 | C1-C2-N4-C5 -172°; C2-N4-C5-C6 -73°; C7-C8-N9-C10 107°; N9-C10-C11-C12 143°; C14-C15-C16-O17 175°; N4 on C5 axial; N9 on C8 equatorial | 0.73 |
| 4 | C1-C2-N4-C5 -172°; C2-N4-C5-C6 -73°; C7-C8-N9-C10 129°; N9-C10-C11-C12 -137°; C14-C15-C16-O17 168°; N4 on C5 equatorial; N9 on C8 axial | 0.85 |
| 5 | C1-C2-N4-C5 -172°; C2-N4-C5-C6 -72°; C7-C8-N9-C10 109°; N9-C10-C11-C12 -42°; C14-C15-C16-O17 169°; N4 on C5 axial; N9 on C8 equatorial | 1.12 |